# Conformers of CC(=O)C[C@H]1C=C[C@H](c2ccco2)C=C1, calculated (isolated molecules, atoms numbered as in the SMILES, hydrogens last, from a machine-learned potential, ±0.1 kcal/mol)

{"conformer": "1", "shape": "C1-C2-C4-C5 166°; C2-C4-C5-C6 168°; C7-C8-C9-C10 -104°", "relative_energy_kcal_per_mol": 0.00}
{"conformer": "2", "shape": "C1-C2-C4-C5 -167°; C2-C4-C5-C6 66°; C7-C8-C9-C10 117°", "relative_energy_kcal_per_mol": 0.47}
{"conformer": "3", "shape": "C1-C2-C4-C5 -56°; C2-C4-C5-C6 176°; C7-C8-C9-C10 -17°", "relative_energy_kcal_per_mol": 1.71}
{"conformer": "4", "shape": "C1-C2-C4-C5 64°; C2-C4-C5-C6 -79°; C7-C8-C9-C10 120°", "relative_energy_kcal_per_mol": 2.09}
{"conformer": "5", "shape": "C1-C2-C4-C5 87°; C2-C4-C5-C6 -72°; C7-C8-C9-C10 119°", "relative_energy_kcal_per_mol": 2.13}